# Calculated heats of reaction (gas phase, 298.15 K, ±0.7 kcal/mol)

| reaction | type | ΔH (kcal/mol) | ΔG (kcal/mol) | log10 K |
| --- | --- | --- | --- | --- |
| COC(CN)CSC + C ⇌ CCSC + COCCN | exchange of groups with methane | 5.6 | 3.3 | -2.4 |
| COC(CN)Cc1ccc(N)cc1 + C ⇌ COC(C)CN + Cc1ccc(N)cc1 | exchange of groups with methane | 3.0 | -0.2 | 0.1 |
| COCC(CN)C1CC1 + [H][H] ⇌ CCCC(CN)COC | opening of the three-membered ring with hydrogen | -35.5 | -27.9 | 20.5 |
| COCC(CN)Cc1ccc(F)cc1 + O[N+](=O)[O-] ⇌ COCC(CN)Cc1ccc(F)cc1[N+](=O)[O-] + O | nitration of the aromatic ring with nitric acid | -28.1 | -25.9 | 19.0 |
| COCCC(CN)COC + ClCl ⇌ COCCC(CN)C(Cl)OC + Cl | chlorination of a saturated carbon | -33.6 | -32.8 | 24.0 |
| COCCCCN + C ⇌ CCCCN + COC | exchange of groups with methane | 5.7 | 3.8 | -2.7 |
| COc1ccc(C(CN)CCO)cc1 + ClCl ⇌ COc1ccc(C(CN)CCO)c(Cl)c1 + Cl | chlorination of the aromatic ring | -28.1 | -27.0 | 19.8 |
| COc1ccc(CC(CN)CC(=O)O)cc1 + ClCl ⇌ COc1ccc(CC(CN)CC(=O)O)cc1Cl + Cl | chlorination of the aromatic ring | -28.1 | -28.1 | 20.6 |
| CP(C)C(CN)CC#N + ClCl ⇌ CP(CCl)C(CN)CC#N + Cl | chlorination of a saturated carbon | -26.6 | -26.2 | 19.2 |
| CP(C)CC(CN)B(O)O + C ⇌ CC(CP(C)C)B(O)O + CN | exchange of groups with methane | 6.2 | 3.8 | -2.8 |
| CS(=O)(=O)CC(CN)CN + ClCl ⇌ CS(=O)(=O)C(Cl)C(CN)CN + Cl | chlorination of a saturated carbon | -26.7 | -26.2 | 19.2 |
| CS(=O)C(CN)CCF + C ⇌ CCN + CS(=O)CCCF | exchange of groups with methane | 4.9 | 1.7 | -1.3 |